## Calculated geometry and vibrations (isolated molecules, Å, at the energy minimum)

### O=C(O)c1ncc2nc([C@@H](CO)[N+](=O)[O-])ccc2n1, C10H8N4O5

Vibrational wavenumbers, cm⁻¹: 19, 31, 42, 66, 97, 101, 148, 173, 186, 205, 220, 293, 337, 347, 394, 409, 414, 489, 494, 510, 539, 543, 557, 632, 649, 673, 700, 715, 727, 779, 792, 836, 837, 856, 875, 888, 933, 971, 980, 984, 1002, 1035, 1128, 1135, 1172, 1213, 1222, 1244, 1284, 1299, 1325, 1326, 1362, 1382, 1394, 1412, 1413, 1428, 1430, 1475, 1498, 1523, 1605, 1611, 1617, 1655, 1856, 3049, 3121, 3125, 3179, 3200, 3217, 3666, 3820
Zero-point energy: 501.7 kJ/mol
Entropy at 298.15 K (vibrations below 60 cm^-1 counted as 60): 531.3 J/(mol K)
Rotational constants (GHz): 1.129, 0.167, 0.162

27
O=C(O)c1ncc2nc([C@@H](CO)[N+](=O)[O-])ccc2n1
O 0.112 2.969 5.131
C 0.750 2.230 4.443
O 2.004 1.859 4.729
C 0.222 1.620 3.158
N -1.045 1.944 2.807
C -1.486 1.414 1.693
C -0.693 0.556 0.893
N -1.202 0.037 -0.253
C -0.416 -0.746 -0.952
C -1.021 -1.228 -2.249
C -0.851 -0.210 -3.370
O 0.476 0.223 -3.529
N -0.417 -2.556 -2.617
O 0.394 -2.590 -3.536
O -0.757 -3.514 -1.950
C 0.913 -1.074 -0.577
C 1.428 -0.561 0.580
C 0.606 0.288 1.354
N 1.056 0.838 2.513
H 2.291 1.264 4.017
H -2.496 1.647 1.377
H -2.075 -1.434 -2.079
H -1.259 -0.624 -4.295
H -1.441 0.660 -3.090
H 0.965 -0.515 -3.904
H 1.509 -1.720 -1.206
H 2.432 -0.779 0.913

### Cn1ncc(NO)n1, C3H6N4O

Vibrational wavenumbers, cm⁻¹: 46, 62, 151, 208, 297, 367, 388, 503, 652, 658, 735, 765, 834, 907, 1015, 1035, 1052, 1103, 1151, 1208, 1346, 1371, 1395, 1420, 1443, 1453, 1496, 1519, 1532, 1583, 3068, 3151, 3188, 3293, 3518, 3828
Zero-point energy: 285.5 kJ/mol
Entropy at 298.15 K (vibrations below 60 cm^-1 counted as 60): 367.6 J/(mol K)
Rotational constants (GHz): 6.630, 1.314, 1.130

14
Cn1ncc(NO)n1
C 1.618 1.437 1.463
N 0.666 0.817 0.573
N -0.038 1.509 -0.300
C -0.722 0.581 -0.976
C -0.378 -0.667 -0.452
N -0.764 -1.949 -0.864
O -2.166 -1.948 -1.145
N 0.498 -0.502 0.535
H 1.326 2.474 1.586
H 1.589 0.918 2.416
H 2.620 1.380 1.045
H -1.414 0.844 -1.752
H -0.635 -2.592 -0.092
H -2.200 -2.300 -2.037

### O=C(NCBr)NCc1ccccc1, C9H11BrN2O

Vibrational wavenumbers, cm⁻¹: 17, 29, 35, 58, 97, 160, 201, 286, 288, 313, 387, 410, 460, 471, 540, 548, 598, 614, 629, 699, 714, 768, 774, 830, 862, 866, 939, 974, 994, 1011, 1018, 1046, 1050, 1078, 1108, 1174, 1198, 1201, 1224, 1241, 1264, 1274, 1304, 1338, 1366, 1390, 1472, 1484, 1490, 1522, 1533, 1561, 1634, 1655, 1777, 3073, 3138, 3139, 3167, 3181, 3190, 3198, 3208, 3223, 3611, 3616
Zero-point energy: 506.7 kJ/mol
Entropy at 298.15 K (vibrations below 60 cm^-1 counted as 60): 477.3 J/(mol K)
Rotational constants (GHz): 2.172, 0.187, 0.181

24
O=C(NCBr)NCc1ccccc1
O 0.178 -1.947 -1.319
C 0.655 -0.865 -1.593
N 0.516 -0.291 -2.853
C 0.059 -1.103 -3.911
Br 1.489 -2.204 -4.732
N 1.368 -0.094 -0.716
C 1.379 -0.443 0.699
C 0.241 0.180 1.466
C -1.056 -0.321 1.331
C -2.111 0.277 2.008
C -1.884 1.379 2.828
C -0.596 1.880 2.970
C 0.461 1.281 2.290
H 1.192 0.413 -3.100
H -0.666 -1.815 -3.542
H -0.322 -0.506 -4.729
H 1.427 0.888 -0.928
H 2.331 -0.123 1.118
H 1.329 -1.527 0.748
H -1.227 -1.179 0.694
H -3.111 -0.120 1.902
H -2.706 1.841 3.356
H -0.412 2.732 3.609
H 1.465 1.668 2.405